## Reaction enthalpies from bond strengths (computed, gas phase, 298.15 K, bond dissociation enthalpies in kcal/mol, ±0.5 kcal/mol)

NN1CCC(Cl)C1 + hydrogen fluoride (F) → NF + ClC1CCNC1
Broken: N-N in NN1CCC(Cl)C1 59.7, F-H in hydrogen fluoride (F) 136.3
Formed: N-F in NF 69.7, N-H in ClC1CCNC1 91.3
ΔH = 196.0 - 161.0 = 35.0 kcal/mol